# Calculated bond dissociation enthalpies (isolated molecules, 298.15 K, from a machine-learned potential, ±0.5 kcal/mol)

## C#Cc1ccc(C)nn1

bond: radicals formed | bond dissociation enthalpy (kcal/mol)
C-C: [C]#C + Cc1cc[c]nn1 | 134.0
C-C: C#Cc1cc[c]nn1 + methyl radical, [CH3] | 102.4
C-H: [C]#Cc1ccc(C)nn1 + hydrogen atom, [H] | 133.8
C-H: C#Cc1[c]cc(C)nn1 + hydrogen atom, [H] | 111.9
C-H: C#Cc1c[c]c(C)nn1 + hydrogen atom, [H] | 110.8
C-H: C#Cc1ccc([CH2])nn1 + hydrogen atom, [H] | 90.9

## CC#CC(O)C=CC

C-C: methyl radical, [CH3] + [C]#CC(O)C=CC | 125.7
C-C: [C]#CC + CC=C[CH]O | 103.7
C-O: CC#C[CH]C=CC + hydroxyl radical, [OH] | 71.5
C-C: CC#C[CH]O + [CH]=CC | 85.7
C-C: [CH]=CC(O)C#CC + methyl radical, [CH3] | 102.4
C-H: [CH2]C#CC(O)C=CC + hydrogen atom, [H] | 91.1
C-H: CC#C[C](O)C=CC + hydrogen atom, [H] | 72.5
O-H: CC#CC([O])C=CC + hydrogen atom, [H] | 107.1
C-H: CC#CC(O)[C]=CC + hydrogen atom, [H] | 110.7
C-H: C[C]=CC(O)C#CC + hydrogen atom, [H] | 108.9
C-H: [CH2]C=CC(O)C#CC + hydrogen atom, [H] | 87.6

## CCCC(=O)OCC

C-C: methyl radical, [CH3] + [CH2]CC(=O)OCC | 89.7
C-C: ethyl radical, [CH2]C + [CH2]C(=O)OCC | 85.6
C-C: [CH2]CC + CCO[C]=O | 93.5
C-O: CCC[C]=O + CC[O] | 100.2
C-O: CCCC([O])=O + ethyl radical, [CH2]C | 89.3
C-C: [CH2]OC(=O)CCC + methyl radical, [CH3] | 90.1
C-H: [CH2]CCC(=O)OCC + hydrogen atom, [H] | 101.8
C-H: C[CH]CC(=O)OCC + hydrogen atom, [H] | 99.1
C-H: CC[CH]C(=O)OCC + hydrogen atom, [H] | 94.2
C-H: C[CH]OC(=O)CCC + hydrogen atom, [H] | 97.8
C-H: [CH2]COC(=O)CCC + hydrogen atom, [H] | 102.9

## O=[N+]([O-])CCF

C-C: [CH2][N+](=O)[O-] + [CH2]F | 90.6
C-F: [CH2]C[N+](=O)[O-] + fluorine atom, [F] | 111.8
C-H: O=[N+]([O-])[CH]CF + hydrogen atom, [H] | 100.4
C-H: O=[N+]([O-])C[CH]F + hydrogen atom, [H] | 99.6
C-N: O=[N+][O-] + [CH2]CF | 60.2

## c1ncc2c(n1)CCC2

C-H: [c]1ncc2c(n1)CCC2 + hydrogen atom, [H] | 108.8
C-H: [c]1ncnc2c1CCC2 + hydrogen atom, [H] | 106.2
C-H: [CH]1CCc2cncnc21 + hydrogen atom, [H] | 88.4
C-H: [CH]1Cc2cncnc2C1 + hydrogen atom, [H] | 97.2
C-H: [CH]1CCc2ncncc21 + hydrogen atom, [H] | 87.4

## CP(C)CC(O)C#N

C-P: methyl radical, [CH3] + C[P]CC(O)C#N | 75.8
C-P: C[P]C + [CH2]C(O)C#N | 75.6
C-C: [CH2]P(C)C + N#C[CH]O | 74.0
C-O: CP(C)C[CH]C#N + hydroxyl radical, [OH] | 83.5
C-C: CP(C)C[CH]O + [C]#N | 112.6
C-H: [CH2]P(C)CC(O)C#N + hydrogen atom, [H] | 98.2
C-H: CP(C)[CH]C(O)C#N + hydrogen atom, [H] | 97.1
C-H: CP(C)C[C](O)C#N + hydrogen atom, [H] | 85.0
O-H: CP(C)CC([O])C#N + hydrogen atom, [H] | 109.0

## CCCSCF

C-C: methyl radical, [CH3] + [CH2]CSCF | 88.7
C-C: ethyl radical, [CH2]C + [CH2]SCF | 83.2
C-S: [CH2]CC + FC[S] | 74.1
C-S: CCC[S] + [CH2]F | 75.2
C-F: [CH2]SCCC + fluorine atom, [F] | 104.6
C-H: [CH2]CCSCF + hydrogen atom, [H] | 101.7
C-H: C[CH]CSCF + hydrogen atom, [H] | 97.5
C-H: CC[CH]SCF + hydrogen atom, [H] | 94.5
C-H: CCCS[CH]F + hydrogen atom, [H] | 95.5

## COCC#CCC#N

C-O: methyl radical, [CH3] + N#CCC#CC[O] | 85.1
C-O: methoxy radical, C[O] + [CH2]C#CCC#N | 72.5
C-C: [CH2]OC + [C]#CCC#N | 120.5
C-C: [C]#CCOC + [CH2]C#N | 113.8
C-C: [CH2]C#CCOC + [C]#N | 105.5
C-H: [CH2]OCC#CCC#N + hydrogen atom, [H] | 97.2
C-H: CO[CH]C#CCC#N + hydrogen atom, [H] | 84.1
C-H: COCC#C[CH]C#N + hydrogen atom, [H] | 83.5